Calculated proton affinities (isolated molecules, 298.15 K, machine-learned potential, ±0.5 kcal/mol):

CCCOC(=O)c1cccc(O)c1:

ion formed: atom; proton affinity (kcal/mol)
- CCCOC(=[OH+])c1cccc(O)c1: O; 205.7
- CCC[OH+]C(=O)c1cccc(O)c1: O; 184.9
- CCCOC(=O)c1cccc([OH2+])c1: O; 177.2

CSc1ccnc(S)n1:

- CSc1cc[nH+]c(S)n1: N; 221.0
- CSc1ccnc(S)[nH+]1: N; 215.7
- C[SH+]c1ccnc(S)n1: S; 190.3
- CSc1ccnc([SH2+])n1: S; 186.1